## Bonds broken and formed, computed (gas phase, 298.15 K, bond dissociation enthalpies in kcal/mol, ±0.5 kcal/mol)

C=Cc1ccc(F)nn1 + ClCl (chlorine) -> C=Cc1cc(Cl)c(F)nn1 + Cl (hydrogen chloride): ΔH -26.0 kcal/mol
  broken: C-H in C=Cc1ccc(F)nn1 113.2, Cl-Cl in ClCl (chlorine) 57.8
  formed: C-Cl in C=Cc1cc(Cl)c(F)nn1 94.0, H-Cl in Cl (hydrogen chloride) 103.0